**Proton affinities of CC(C)(C)c1ncc(C(=O)O)cn1, calculated (isolated molecules, 298.15 K, machine-learned potential, ±0.6 kcal/mol)**

ion formed                    atom  proton affinity (kcal/mol)
CC(C)(C)c1ncc(C(=O)O)c[nH+]1  N     218.3
CC(C)(C)c1ncc(C(O)=[OH+])cn1  O     190.1